## Proton affinities (calculated, isolated molecules, 298.15 K, ±0.6 kcal/mol)

### CCc1cccc2cc(OC)[nH]c12

ion formed: atom | proton affinity (kcal/mol)
CCc1cccc2cc([OH+]C)[nH]c12: O | 181.1

### O=C(Cc1ccncc1)OCO

O=C(Cc1cc[nH+]cc1)OCO: N | 225.5
OCOC(=[OH+])Cc1ccncc1: O | 197.1
O=C(Cc1ccncc1)[OH+]CO: O | 179.2

### CC(=O)c1cccc(C(=O)OCN)c1

CC(=O)c1cccc(C(=O)OC[NH3+])c1: N | 212.7
CC(=O)c1cccc(C(=[OH+])OCN)c1: O | 207.2
CC(=[OH+])c1cccc(C(=O)OCN)c1: O | 203.1

### O=C(O)OCC1CC1

OC(=[OH+])OCC1CC1: O | 196.4
O=C(O)[OH+]CC1CC1: O | 177.6
O=C([OH2+])OCC1CC1: O | 172.0

### FC(F)(F)Oc1snc2c1COCC2

FC(F)(F)Oc1s[nH+]c2c1COCC2: N | 211.4
FC(F)(F)Oc1snc2c1C[OH+]CC2: O | 187.1
FC(F)(F)[OH+]c1snc2c1COCC2: O | 154.1

### O=C1CC(F)CN1C(F)(F)F

[OH+]=C1CC(F)CN1C(F)(F)F: O | 196.8